Reaction enthalpies from bond strengths (calculated, gas phase, 298.15 K, bond dissociation enthalpies in kcal/mol, ±0.5 kcal/mol)

OCN1CC1C(F)(F)F + water, O → OC(F)(F)F + OCN1CC1; broken C-C in OCN1CC1C(F)(F)F 104.6, O-H in water, O 118.6; formed C-O in OC(F)(F)F 114.6, C-H in OCN1CC1 105.0; ΔH 223.2 - 219.6 = 3.6 kcal/mol

ON1CC1 + chloromethane, CCl → CON1CC1 + hydrogen chloride, Cl; broken O-H in ON1CC1 86.7, C-Cl in chloromethane, CCl 83.6; formed O-C in CON1CC1 66.5, H-Cl in hydrogen chloride, Cl 103.0; ΔH 170.3 - 169.5 = 0.8 kcal/mol